Conformers, calculated (gas phase, atoms numbered as in the SMILES, hydrogens last, from a machine-learned potential, ±0.1 kcal/mol)

**C=C/C=C(/SC)C(=O)C(C)C**

conformer: shape | relative energy (kcal/mol)
- 1: C1-C2-C3-C4 -178°; C3-C4-S5-C6 130°; C3-C4-C7-O8 -47°; C4-C7-C9-C10 -65° | 0.00
- 2: C1-C2-C3-C4 -178°; C3-C4-S5-C6 124°; C3-C4-C7-O8 -62°; C4-C7-C9-C10 -113° | 1.10
- 3: C1-C2-C3-C4 -178°; C3-C4-S5-C6 137°; C3-C4-C7-O8 -108°; C4-C7-C9-C10 73° | 1.76
- 4: C1-C2-C3-C4 -177°; C3-C4-S5-C6 133°; C3-C4-C7-O8 -80°; C4-C7-C9-C10 -26° | 1.96

**C=C/C=C(\SC)C(=O)C(C)C**

- 1: C1-C2-C3-C4 177°; C3-C4-S5-C6 122°; C3-C4-C7-O8 -32°; C4-C7-C9-C10 168° | 0.00
- 2: C1-C2-C3-C4 173°; C3-C4-S5-C6 142°; C3-C4-C7-O8 153°; C4-C7-C9-C10 -70° | 0.30
- 3: C1-C2-C3-C4 -175°; C3-C4-S5-C6 -138°; C3-C4-C7-O8 -161°; C4-C7-C9-C10 -96° | 0.35

**C=C/C=C(/SC)C(=O)[C@@H]1CO1**

- 1: C1-C2-C3-C4 -178°; C3-C4-S5-C6 133°; C3-C4-C7-O8 -43°; C4-C7-C9-C10 -167° | 0.00
- 2: C1-C2-C3-C4 178°; C3-C4-S5-C6 129°; C3-C4-C7-O8 -105°; C4-C7-C9-C10 35° | 0.45
- 3: C1-C2-C3-C4 179°; C3-C4-S5-C6 -127°; C3-C4-C7-O8 44°; C4-C7-C9-C10 -137° | 0.46

**C=C/C=C(\SC)C(=O)[C@@H]1CO1**

- 1: C1-C2-C3-C4 176°; C3-C4-S5-C6 129°; C3-C4-C7-O8 -29°; C4-C7-C9-C10 -169° | 0.00
- 2: C1-C2-C3-C4 -176°; C3-C4-S5-C6 -126°; C3-C4-C7-O8 27°; C4-C7-C9-C10 -136° | 0.62
- 3: C1-C2-C3-C4 -178°; C3-C4-S5-C6 -124°; C3-C4-C7-O8 180°; C4-C7-C9-C10 144° | 1.18

**C=C/C=C(/SC)C(=O)OC(C)=O**

- 1: C1-C2-C3-C4 178°; C3-C4-S5-C6 146°; C3-C4-C7-O8 139°; C4-C7-O9-C10 -61°; C7-O9-C10-C11 170° | 0.00
- 2: C1-C2-C3-C4 -180°; C3-C4-S5-C6 -56°; C3-C4-C7-O8 -26°; C4-C7-O9-C10 -53°; C7-O9-C10-C11 165° | 0.04
- 3: C1-C2-C3-C4 179°; C3-C4-S5-C6 -131°; C3-C4-C7-O8 26°; C4-C7-O9-C10 175°; C7-O9-C10-C11 -51° | 0.57
- 4: C1-C2-C3-C4 179°; C3-C4-S5-C6 112°; C3-C4-C7-O8 12°; C4-C7-O9-C10 -168°; C7-O9-C10-C11 44° | 0.88
- 5: C1-C2-C3-C4 179°; C3-C4-S5-C6 -136°; C3-C4-C7-O8 -152°; C4-C7-O9-C10 172°; C7-O9-C10-C11 -42° | 1.34

**C=C/C=C(\SC)C(=O)OC(C)=O**

- 1: C1-C2-C3-C4 -177°; C3-C4-S5-C6 -130°; C3-C4-C7-O8 -171°; C4-C7-O9-C10 -167°; C7-O9-C10-C11 36° | 0.00
- 2: C1-C2-C3-C4 176°; C3-C4-S5-C6 130°; C3-C4-C7-O8 170°; C4-C7-O9-C10 167°; C7-O9-C10-C11 -40° | 0.00
- 3: C1-C2-C3-C4 176°; C3-C4-S5-C6 129°; C3-C4-C7-O8 172°; C4-C7-O9-C10 -170°; C7-O9-C10-C11 38° | 0.14
- 4: C1-C2-C3-C4 177°; C3-C4-S5-C6 122°; C3-C4-C7-O8 -7°; C4-C7-O9-C10 -172°; C7-O9-C10-C11 47° | 0.21